**Conformers, computed (gas phase, atoms numbered as in the SMILES, hydrogens last, machine-learned potential, ±0.004 eV)**

CCS[C@]1(Br)CC[C@H](OC)[C@H]2[C@H]3CCCN[C@@H]3CC[C@H]21

conformer	shape	ΔE (eV)
1	C1-C2-S3-C4 -99°; C2-S3-C4-Br5 -67°; C7-C8-O9-C10 78°	0.000
2	C1-C2-S3-C4 174°; C2-S3-C4-Br5 -60°; C7-C8-O9-C10 83°	0.169
3	C1-C2-S3-C4 -173°; C2-S3-C4-Br5 59°; C7-C8-O9-C10 68°	0.254
4	C1-C2-S3-C4 98°; C2-S3-C4-Br5 61°; C7-C8-O9-C10 69°	0.281
5	C1-C2-S3-C4 -173°; C2-S3-C4-Br5 -174°; C7-C8-O9-C10 80°	0.333

CCS[C@]1(Br)CC[C@H](OC)[C@H]2[C@@H]3CCCN[C@@H]3CC[C@@H]21

conformer	shape	ΔE (eV)
1	C1-C2-S3-C4 -166°; C2-S3-C4-Br5 68°; C7-C8-O9-C10 76°	0.000
2	C1-C2-S3-C4 -167°; C2-S3-C4-Br5 67°; C7-C8-O9-C10 81°	0.071
3	C1-C2-S3-C4 98°; C2-S3-C4-Br5 64°; C7-C8-O9-C10 80°	0.100
4	C1-C2-S3-C4 -113°; C2-S3-C4-Br5 55°; C7-C8-O9-C10 80°	0.119
5	C1-C2-S3-C4 -171°; C2-S3-C4-Br5 70°; C7-C8-O9-C10 80°	0.158